Computed proton affinities (isolated molecules, 298.15 K, ±2 kJ/mol)

**CSCN=CCC(C)C**

ion formed	atom	proton affinity (kJ/mol)
CSC[NH+]=CCC(C)C	N	947
C[SH+]CN=CCC(C)C	S	859

**CSCN=CCCO**

ion formed	atom	proton affinity (kJ/mol)
CSC[NH+]=CCCO	N	953
C[SH+]CN=CCCO	S	842

**CSCN=CCCl**

ion formed	atom	proton affinity (kJ/mol)
CSC[NH+]=CCCl	N	899
C[SH+]CN=CCCl	S	836

**CSCN=CCO**

ion formed	atom	proton affinity (kJ/mol)
CSC[NH+]=CCO	N	936
C[SH+]CN=CCO	S	835

**CSCN=CCS(C)(=O)=O**

ion formed	atom	proton affinity (kJ/mol)
CSC[NH+]=CCS(C)(=O)=O	N	916
C[SH+]CN=CCS(C)(=O)=O	S	854

**CSCN=CC[N+](=O)[O-]**

ion formed	atom	proton affinity (kJ/mol)
CSC[NH+]=CC[N+](=O)[O-]	N	897
C[SH+]CN=CC[N+](=O)[O-]	S	834